## Computed conformers (gas phase, atoms numbered as in the SMILES, hydrogens last, ±0.004 eV)

### N#COC[C@@H](N)c1nc(Cl)nc2cnccc12

conformer: shape | relative energy (eV)
- 1: C2-O3-C4-C5 65°; O3-C4-C5-N6 72°; C4-C5-N6-H21 -156°; C4-C5-C7-N8 -95° | 0.000
- 2: C2-O3-C4-C5 65°; O3-C4-C5-N6 59°; C4-C5-N6-H21 59°; C4-C5-C7-N8 -14° | 0.005
- 3: C2-O3-C4-C5 -179°; O3-C4-C5-N6 61°; C4-C5-N6-H21 61°; C4-C5-C7-N8 -11° | 0.025
- 4: C2-O3-C4-C5 179°; O3-C4-C5-N6 180°; C4-C5-N6-H21 -161°; C4-C5-C7-N8 -80° | 0.026
- 5: C2-O3-C4-C5 -179°; O3-C4-C5-N6 179°; C4-C5-N6-H21 -159°; C4-C5-C7-N8 -83° | 0.027

### N#COC[C@@H](Nc1cnc[nH]1)[C@@H]1C[C@H]1CSc1ccccc1

- 1: C2-O3-C4-C5 60°; O3-C4-C5-N6 52°; C4-C5-N6-C7 57°; C5-N6-C7-C8 86°; C4-C5-C12-C13 150° | 0.000
- 2: C2-O3-C4-C5 165°; O3-C4-C5-N6 58°; C4-C5-N6-C7 56°; C5-N6-C7-C8 83°; C4-C5-C12-C13 150° | 0.061
- 3: C2-O3-C4-C5 154°; O3-C4-C5-N6 -61°; C4-C5-N6-C7 -169°; C5-N6-C7-C8 72°; C4-C5-C12-C13 159° | 0.132
- 4: C2-O3-C4-C5 -107°; O3-C4-C5-N6 62°; C4-C5-N6-C7 -86°; C5-N6-C7-C8 -60°; C4-C5-C12-C13 -62° | 0.176
- 5: C2-O3-C4-C5 60°; O3-C4-C5-N6 53°; C4-C5-N6-C7 56°; C5-N6-C7-C8 82°; C4-C5-C12-C13 153° | 0.180